**Calculated conformers (isolated molecules, atoms numbered as in the SMILES, hydrogens last, machine-learned potential, ±0.004 eV)**

C=C/C=C(\C(=O)N(C)C)c1ccccc1

| conformer | shape | relative energy (eV) |
| --- | --- | --- |
| 1 | C1-C2-C3-C4 178°; C3-C4-C5-O6 79°; C4-C5-N7-C8 -175°; C3-C4-C10-C11 -151° | 0.000 |
| 2 | C1-C2-C3-C4 177°; C3-C4-C5-O6 93°; C4-C5-N7-C8 -2°; C3-C4-C10-C11 162° | 0.034 |
| 3 | C1-C2-C3-C4 33°; C3-C4-C5-O6 -99°; C4-C5-N7-C8 -4°; C3-C4-C10-C11 146° | 0.121 |
| 4 | C1-C2-C3-C4 -32°; C3-C4-C5-O6 -78°; C4-C5-N7-C8 173°; C3-C4-C10-C11 148° | 0.172 |

C=C/C=C(\C(=O)N(C)C)c1ccncc1

| conformer | shape | relative energy (eV) |
| --- | --- | --- |
| 1 | C1-C2-C3-C4 -179°; C3-C4-C5-O6 -84°; C4-C5-N7-C8 176°; C3-C4-C10-C11 -28° | 0.000 |
| 2 | C1-C2-C3-C4 179°; C3-C4-C5-O6 93°; C4-C5-N7-C8 -178°; C3-C4-C10-C11 30° | 0.001 |
| 3 | C1-C2-C3-C4 -176°; C3-C4-C5-O6 -96°; C4-C5-N7-C8 1°; C3-C4-C10-C11 -165° | 0.029 |
| 4 | C1-C2-C3-C4 34°; C3-C4-C5-O6 -99°; C4-C5-N7-C8 -174°; C3-C4-C10-C11 148° | 0.113 |

C=C/C=C(/C(=O)NC(C)=O)S(C)(=O)=O

| conformer | shape | relative energy (eV) |
| --- | --- | --- |
| 1 | C1-C2-C3-C4 -180°; C3-C4-C5-O6 -17°; C4-C5-N7-C8 176°; C5-N7-C8-C9 -2°; C3-C4-S11-C12 110°; hydrogen bond N7-H···O14 1.92 Å | 0.000 |
| 2 | C1-C2-C3-C4 -178°; C3-C4-C5-O6 -129°; C4-C5-N7-C8 -175°; C5-N7-C8-C9 2°; C3-C4-S11-C12 106° | 0.095 |
| 3 | C1-C2-C3-C4 -180°; C3-C4-C5-O6 21°; C4-C5-N7-C8 -177°; C5-N7-C8-C9 -172°; C3-C4-S11-C12 -109°; hydrogen bond N7-H···O13 1.89 Å | 0.158 |

C=C/C=C(\C(=O)NC(C)=O)S(C)(=O)=O

| conformer | shape | relative energy (eV) |
| --- | --- | --- |
| 1 | C1-C2-C3-C4 179°; C3-C4-C5-O6 120°; C4-C5-N7-C8 -179°; C5-N7-C8-C9 -1°; C3-C4-S11-C12 -110° | 0.000 |
| 2 | C1-C2-C3-C4 178°; C3-C4-C5-O6 33°; C4-C5-N7-C8 -175°; C5-N7-C8-C9 -175°; C3-C4-S11-C12 -117°; hydrogen bond N7-H···O14 1.94 Å | 0.071 |
| 3 | C1-C2-C3-C4 179°; C3-C4-C5-O6 33°; C4-C5-N7-C8 -179°; C5-N7-C8-C9 -179°; C3-C4-S11-C12 -116°; hydrogen bond N7-H···O13 1.93 Å | 0.072 |
| 4 | C1-C2-C3-C4 37°; C3-C4-C5-O6 -113°; C4-C5-N7-C8 180°; C5-N7-C8-C9 -3°; C3-C4-S11-C12 110° | 0.118 |
| 5 | C1-C2-C3-C4 -180°; C3-C4-C5-O6 -104°; C4-C5-N7-C8 4°; C5-N7-C8-C9 166°; C3-C4-S11-C12 107° | 0.138 |